Reaction thermochemistry, calculated (gas phase, 298.15 K, from a machine-learned potential, ±2 kJ/mol)

reaction,ΔH (kJ/mol),Gibbs energy of reaction (kJ/mol)
N#CCc1sccc1Cl + Cl → N#CCc1cccs1 + ClCl,116.8,114.4
NC(=O)Cc1cccs1 → N#CCc1cccs1 + O,84.6,37.8
N#CCc1cc([N+](=O)[O-])cs1 + O → N#CCc1cccs1 + O[N+](=O)[O-],116.7,110.8
N#CCc1cc(Cl)cs1 + Cl → N#CCc1cccs1 + ClCl,113.4,111.2
NCO + O=C(O)NBr → O=C(NBr)NCO + O,-33.3,-27.4
O=CNC(=O)NBr + [H][H] → O=C(NBr)NCO,-35.1,1.0
NBr + O=C(O)NCO → O=C(NBr)NCO + O,6.2,11.0
O=C(NBr)NC(O)Cl + Cl → O=C(NBr)NCO + ClCl,129.0,124.9
NCNC(=O)C(Cl)C(N)=O + Cl → NCNC(=O)CC(N)=O + ClCl,97.1,95.2
CCC(=O)NCN + NC=O → NCNC(=O)CC(N)=O + C,-44.2,-31.7
N + NCNC(=O)CC(=O)O → NCNC(=O)CC(N)=O + O,-11.0,-10.9
C=C(O)C=CC(C)O → C=CC=CC(=C)O + O,31.6,-13.8
C=CC=CC(C)O → C=CC=CC(=C)O + [H][H],91.9,57.8
C=CCCC(=C)O → C=CC=CC(=C)O + [H][H],88.5,54.7
C=C(O)C=CCCCl → C=CC=CC(=C)O + Cl,42.6,0.5
CCC(O)OC → C=CC(O)OC + [H][H],134.6,99.2
COC(O)C(Br)CBr → C=CC(O)OC + BrBr,129.6,81.8
C=CC(=O)OC + [H][H] → C=CC(O)OC,1.6,37.8
COC(O)C(C)Cl → C=CC(O)OC + Cl,78.8,33.3